# Conformers, computed (gas phase, atoms numbered as in the SMILES, hydrogens last, from a machine-learned potential, ±0.1 kcal/mol)

## CC(=O)C/C=C\C=C\[S@@](C)=O

conformer,shape,energy above the lowest (kcal/mol)
1,C1-C2-C4-C5 85°; C2-C4-C5-C6 -104°; C5-C6-C7-C8 179°; C7-C8-S9-C10 -118°,0.00
2,C1-C2-C4-C5 -85°; C2-C4-C5-C6 105°; C5-C6-C7-C8 -178°; C7-C8-S9-C10 -119°,0.00
3,C1-C2-C4-C5 -167°; C2-C4-C5-C6 140°; C5-C6-C7-C8 -178°; C7-C8-S9-C10 -118°,0.18
4,C1-C2-C4-C5 -172°; C2-C4-C5-C6 133°; C5-C6-C7-C8 -178°; C7-C8-S9-C10 -118°,0.21
5,C1-C2-C4-C5 -75°; C2-C4-C5-C6 -77°; C5-C6-C7-C8 177°; C7-C8-S9-C10 115°,2.23

## CC(=O)C/C=C/C=C/[SiH3]

conformer,shape,energy above the lowest (kcal/mol)
1,C1-C2-C4-C5 83°; C2-C4-C5-C6 -114°; C5-C6-C7-C8 180°,0.00
2,C1-C2-C4-C5 -167°; C2-C4-C5-C6 129°; C5-C6-C7-C8 180°,0.02
3,C1-C2-C4-C5 70°; C2-C4-C5-C6 108°; C5-C6-C7-C8 -179°,0.69
4,C1-C2-C4-C5 80°; C2-C4-C5-C6 18°; C5-C6-C7-C8 -179°,0.95
5,C1-C2-C4-C5 -166°; C2-C4-C5-C6 128°; C5-C6-C7-C8 30°,2.95

## CC(=O)C/C=C\C=C\[SiH3]

conformer,shape,energy above the lowest (kcal/mol)
1,C1-C2-C4-C5 82°; C2-C4-C5-C6 -107°; C5-C6-C7-C8 -179°,0.00
2,C1-C2-C4-C5 -168°; C2-C4-C5-C6 152°; C5-C6-C7-C8 -179°,0.29
3,C1-C2-C4-C5 169°; C2-C4-C5-C6 -142°; C5-C6-C7-C8 -179°,0.31
4,C1-C2-C4-C5 65°; C2-C4-C5-C6 76°; C5-C6-C7-C8 180°,0.37

## CC(=O)C/C=C/C=C/c1ccc(C(F)(F)F)cc1

conformer,shape,energy above the lowest (kcal/mol)
1,C1-C2-C4-C5 -170°; C2-C4-C5-C6 129°; C5-C6-C7-C8 -180°; C7-C8-C9-C10 2°; C11-C12-C13-F14 -49°,0.00
2,C1-C2-C4-C5 167°; C2-C4-C5-C6 -135°; C5-C6-C7-C8 178°; C7-C8-C9-C10 169°; C11-C12-C13-F14 79°,0.08
3,C1-C2-C4-C5 85°; C2-C4-C5-C6 -114°; C5-C6-C7-C8 -180°; C7-C8-C9-C10 1°; C11-C12-C13-F14 -125°,0.10
4,C1-C2-C4-C5 69°; C2-C4-C5-C6 105°; C5-C6-C7-C8 -179°; C7-C8-C9-C10 8°; C11-C12-C13-F14 109°,0.78
5,C1-C2-C4-C5 82°; C2-C4-C5-C6 19°; C5-C6-C7-C8 -179°; C7-C8-C9-C10 8°; C11-C12-C13-F14 99°,1.02

## CC(=O)C/C=C/C=C\c1ccc(C(F)(F)F)cc1

conformer,shape,energy above the lowest (kcal/mol)
1,C1-C2-C4-C5 -169°; C2-C4-C5-C6 128°; C5-C6-C7-C8 -176°; C7-C8-C9-C10 -141°; C11-C12-C13-F14 -16°,0.00
2,C1-C2-C4-C5 87°; C2-C4-C5-C6 -111°; C5-C6-C7-C8 176°; C7-C8-C9-C10 -42°; C11-C12-C13-F14 30°,0.01
3,C1-C2-C4-C5 167°; C2-C4-C5-C6 -128°; C5-C6-C7-C8 176°; C7-C8-C9-C10 140°; C11-C12-C13-F14 68°,0.01
4,C1-C2-C4-C5 72°; C2-C4-C5-C6 109°; C5-C6-C7-C8 177°; C7-C8-C9-C10 142°; C11-C12-C13-F14 -170°,0.66
5,C1-C2-C4-C5 -85°; C2-C4-C5-C6 -9°; C5-C6-C7-C8 177°; C7-C8-C9-C10 141°; C11-C12-C13-F14 164°,0.68

## CC(=O)C/C=C\C=C\c1ccc(C(F)(F)F)cc1

conformer,shape,energy above the lowest (kcal/mol)
1,C1-C2-C4-C5 72°; C2-C4-C5-C6 72°; C5-C6-C7-C8 -179°; C7-C8-C9-C10 169°; C11-C12-C13-F14 -28°,0.00
2,C1-C2-C4-C5 71°; C2-C4-C5-C6 72°; C5-C6-C7-C8 -179°; C7-C8-C9-C10 -10°; C11-C12-C13-F14 79°,0.01
3,C1-C2-C4-C5 -74°; C2-C4-C5-C6 -74°; C5-C6-C7-C8 -180°; C7-C8-C9-C10 17°; C11-C12-C13-F14 88°,0.03
4,C1-C2-C4-C5 73°; C2-C4-C5-C6 72°; C5-C6-C7-C8 -179°; C7-C8-C9-C10 169°; C11-C12-C13-F14 -46°,0.05
5,C1-C2-C4-C5 -73°; C2-C4-C5-C6 -71°; C5-C6-C7-C8 179°; C7-C8-C9-C10 14°; C11-C12-C13-F14 11°,0.05